Calculated vibrations of C=Cc1cccc(C(=O)O)n1, C8H7NO2 (isolated molecules, harmonic):

Vibrational wavenumbers, cm⁻¹: 57, 98, 145, 157, 210, 260, 379, 432, 462, 488, 502, 608, 649, 653, 738, 742, 766, 788, 856, 908, 941, 958, 1010, 1015, 1019, 1068, 1103, 1162, 1176, 1230, 1268, 1318, 1332, 1415, 1450, 1463, 1504, 1616, 1637, 1686, 1837, 3163, 3175, 3195, 3209, 3232, 3261, 3614
Zero-point energy: 358.6 kJ/mol
Entropy at 298.15 K (vibrations below 60 cm^-1 counted as 60): 399.4 J/(mol K)
Rotational constants (GHz): 1.830, 0.889, 0.599